Computed proton affinities (isolated molecules, 298.15 K, from a machine-learned potential, ±1.8 kJ/mol)

CPN:

ion formed: atom, proton affinity (kJ/mol)
- C[PH2+]N: P, 909.8
- CP[NH3+]: N, 877.5

CPNC(C)=O:

- C[PH2+]NC(C)=O: P, 901.2
- CPNC(C)=[OH+]: O, 881.9

CPOc1ccccc1:

- C[PH2+]Oc1ccccc1: P, 906.3
- CP[OH+]c1ccccc1: O, 789.1